# Geometry, computed (isolated molecules, Å, at the energy minimum)

18
C8H10
C 0.28 -1.33 -1.72
H -1.30 0.92 2.47
H -0.16 3.23 2.41
H -1.77 3.35 1.74
C -0.52 0.62 0.56
H -1.02 -1.25 1.52
H -0.11 1.09 -0.33
H 0.31 -0.25 -1.86
H -0.38 -1.72 -2.50
C -0.79 2.89 1.59
C 2.73 -2.33 -2.06
H -0.38 3.26 0.66
C 1.62 -1.87 -1.92
C -0.63 -0.83 0.60
C -0.28 -1.69 -0.37
C -0.90 1.40 1.58
H -0.40 -2.75 -0.19
H 3.70 -2.73 -2.18
SMILES: C#CC/C=C\C=C\C

22
C9H11NS
C -1.25 -0.24 1.61
C 1.78 -0.97 0.75
C -0.14 0.06 -0.66
H 2.02 -1.90 1.25
H -1.01 1.37 -2.07
H 2.94 -1.54 -1.06
S -1.94 1.91 0.41
H 0.56 0.92 -3.71
H -0.77 -1.18 1.84
C -0.26 0.61 -1.88
C -1.02 0.44 0.44
H 1.70 -0.11 1.39
C 2.33 -0.76 -0.63
N 0.45 0.22 -3.00
H 1.30 -0.29 -2.82
H 2.61 0.25 -0.89
H -3.35 2.27 2.37
H -2.50 0.02 3.42
H 0.53 -2.03 -0.72
C -2.19 0.41 2.46
C -2.65 1.58 1.94
C 0.85 -1.04 -0.43
SMILES: N/C=C(/c1cccs1)C1CC1